**Calculated vibrations (isolated molecules, harmonic)**

C#CC[C@@](O)(C#N)c1ccncc1, C10H8N2O

Harmonic vibrations (cm^-1): 31, 69, 83, 114, 154, 184, 251, 277, 334, 362, 382, 398, 429, 441, 469, 554, 602, 655, 675, 677, 682, 739, 758, 831, 891, 899, 936, 986, 1000, 1008, 1009, 1092, 1094, 1109, 1138, 1224, 1246, 1250, 1286, 1320, 1362, 1409, 1443, 1468, 1532, 1614, 1646, 2178, 2287, 3063, 3116, 3178, 3180, 3194, 3228, 3458, 3766
Zero-point energy: 98.3 kcal/mol
Entropy at 298.15 K (vibrations below 60 cm^-1 counted as 60): 449.1 J/(mol K)
Rotational constants (GHz): 1.689, 0.520, 0.470

C#CC[C@@H](O)C#N, C5H5NO

Harmonic vibrations (cm^-1): 76, 126, 182, 250, 333, 366, 417, 451, 579, 655, 678, 715, 797, 903, 972, 1054, 1117, 1238, 1268, 1343, 1372, 1436, 1473, 2180, 2290, 3064, 3103, 3116, 3460, 3777
Zero-point energy: 55.5 kcal/mol
Entropy at 298.15 K (vibrations below 60 cm^-1 counted as 60): 353.2 J/(mol K)
Rotational constants (GHz): 3.703, 2.137, 1.744

C#CCC[C@@](O)(C#N)CC#C, C9H9NO

Harmonic vibrations (cm^-1): 50, 76, 81, 99, 138, 168, 183, 251, 312, 328, 336, 393, 409, 430, 459, 494, 587, 646, 654, 656, 679, 707, 726, 785, 905, 942, 974, 1000, 1050, 1094, 1122, 1166, 1212, 1285, 1299, 1328, 1350, 1392, 1420, 1468, 1481, 1495, 2179, 2179, 2284, 3053, 3059, 3063, 3101, 3111, 3121, 3460, 3465, 3770
Zero-point energy: 96.5 kcal/mol
Entropy at 298.15 K (vibrations below 60 cm^-1 counted as 60): 452.6 J/(mol K)
Rotational constants (GHz): 2.474, 0.564, 0.515

C#CCC[C@@](O)(C#N)S(C)(=O)=O, C7H9NO3S

Harmonic vibrations (cm^-1): 46, 70, 78, 95, 126, 170, 177, 202, 244, 260, 268, 318, 329, 365, 423, 450, 457, 479, 500, 548, 597, 653, 661, 720, 776, 786, 895, 971, 979, 992, 996, 1066, 1113, 1155, 1189, 1235, 1302, 1325, 1354, 1375, 1397, 1419, 1457, 1464, 1486, 1499, 2182, 2295, 3051, 3065, 3066, 3098, 3130, 3171, 3186, 3464, 3738
Zero-point energy: 97.1 kcal/mol
Entropy at 298.15 K (vibrations below 60 cm^-1 counted as 60): 480.5 J/(mol K)
Rotational constants (GHz): 1.370, 0.532, 0.471

C=C(C)[C@@](O)(C#N)CC(=O)O, C7H9NO3

Harmonic vibrations (cm^-1): 42, 46, 88, 137, 142, 172, 198, 262, 327, 358, 392, 428, 458, 503, 537, 581, 598, 625, 646, 675, 733, 787, 891, 917, 945, 951, 1018, 1034, 1076, 1111, 1158, 1188, 1266, 1304, 1310, 1410, 1421, 1434, 1455, 1464, 1496, 1504, 1707, 1799, 2280, 3038, 3068, 3100, 3138, 3140, 3164, 3268, 3704, 3759
Zero-point energy: 97.6 kcal/mol
Entropy at 298.15 K (vibrations below 60 cm^-1 counted as 60): 441.8 J/(mol K)
Rotational constants (GHz): 1.683, 0.770, 0.745

C=C(C)[C@@](O)(C#N)CC(N)=O, C7H10N2O2

Harmonic vibrations (cm^-1): 39, 45, 82, 143, 155, 174, 194, 261, 307, 317, 347, 401, 442, 459, 508, 532, 571, 593, 616, 674, 690, 738, 790, 883, 913, 942, 946, 1015, 1042, 1072, 1085, 1123, 1144, 1256, 1292, 1309, 1416, 1425, 1456, 1464, 1476, 1487, 1503, 1634, 1705, 1746, 2281, 3044, 3069, 3113, 3129, 3143, 3154, 3244, 3594, 3604, 3744
Zero-point energy: 105.1 kcal/mol
Entropy at 298.15 K (vibrations below 60 cm^-1 counted as 60): 447.0 J/(mol K)
Rotational constants (GHz): 1.688, 0.826, 0.720